Calculated conformers (gas phase, atoms numbered as in the SMILES, hydrogens last, ±0.1 kcal/mol)

CS(=O)(=O)[C@H]1CCN[C@H]1/N=C\c1nccnn1:

conformer: shape | energy above the lowest (kcal/mol)
- 1: C1-S2-C5-C6 -55°; N8-C9-N10-C11 -148°; N10-C11-C12-N13 -1° | 0.00
- 2: C1-S2-C5-C6 -48°; N8-C9-N10-C11 -86°; N10-C11-C12-N13 -160° | 0.25
- 3: C1-S2-C5-C6 -44°; N8-C9-N10-C11 -94°; N10-C11-C12-N13 29° | 0.41
- 4: C1-S2-C5-C6 171°; N8-C9-N10-C11 -57°; N10-C11-C12-N13 -36°; hydrogen bond N8-H···O4 2.23 Å | 0.49
- 5: C1-S2-C5-C6 179°; N8-C9-N10-C11 -143°; N10-C11-C12-N13 154° | 0.78

CS(=O)(=O)[C@H]1CCN[C@@H]1/N=C/c1nccnn1:

- 1: C1-S2-C5-C6 176°; N8-C9-N10-C11 6°; N10-C11-C12-N13 0° | 0.00
- 2: C1-S2-C5-C6 -62°; N8-C9-N10-C11 130°; N10-C11-C12-N13 -3° | 1.16
- 3: C1-S2-C5-C6 -62°; N8-C9-N10-C11 132°; N10-C11-C12-N13 -175° | 1.99
- 4: C1-S2-C5-C6 67°; N8-C9-N10-C11 136°; N10-C11-C12-N13 -3° | 2.12

O=C(Cc1ccccc1)OP(=O)(O)O:

- 1: O1-C2-C3-C4 -106°; C2-C3-C4-C5 -93°; O1-C2-O10-P11 16°; C2-O10-P11-O12 -171°; O10-P11-O13-H22 95°; hydrogen bond O14-H···O1 1.89 Å | 0.00
- 2: O1-C2-C3-C4 -98°; C2-C3-C4-C5 -89°; O1-C2-O10-P11 -5°; C2-O10-P11-O12 165°; O10-P11-O13-H22 -41°; hydrogen bond O13-H···O1 1.88 Å | 0.46
- 3: O1-C2-C3-C4 -101°; C2-C3-C4-C5 -89°; O1-C2-O10-P11 -9°; C2-O10-P11-O12 -80°; O10-P11-O13-H22 -56°; hydrogen bond O13-H···O1 2.01 Å | 0.55
- 4: O1-C2-C3-C4 -105°; C2-C3-C4-C5 -104°; O1-C2-O10-P11 12°; C2-O10-P11-O12 78°; O10-P11-O13-H22 -116°; hydrogen bond O14-H···O1 2.01 Å | 0.68
- 5: O1-C2-C3-C4 -6°; C2-C3-C4-C5 -88°; O1-C2-O10-P11 -12°; C2-O10-P11-O12 -80°; O10-P11-O13-H22 115°; hydrogen bond O14-H···O1 1.99 Å | 0.77

O=C(O)[C@H](N[N+](=O)[O-])[N+](=O)[O-]:

- 1: O1-C2-O3-H12 175°; O1-C2-C4-N5 -14°; C2-C4-N5-N6 147°; C4-N5-N6-O7 20°; C2-C4-N9-O10 -61°; hydrogen bond O3-H···O10 1.83 Å | 0.00
- 2: O1-C2-O3-H12 1°; O1-C2-C4-N5 -13°; C2-C4-N5-N6 149°; C4-N5-N6-O7 -160°; C2-C4-N9-O10 -100° | 0.69
- 3: O1-C2-O3-H12 0°; O1-C2-C4-N5 142°; C2-C4-N5-N6 155°; C4-N5-N6-O7 -161°; C2-C4-N9-O10 -89° | 3.02
- 4: O1-C2-O3-H12 2°; O1-C2-C4-N5 -160°; C2-C4-N5-N6 56°; C4-N5-N6-O7 22°; C2-C4-N9-O10 -91° | 3.43

CC(C)CC(=O)SCCCO:

- 1: C1-C2-C4-C5 -176°; C2-C4-C5-O6 -90°; C4-C5-S7-C8 -177°; C5-S7-C8-C9 95°; S7-C8-C9-C10 -66°; hydrogen bond O11-H···O6 1.96 Å | 0.00
- 2: C1-C2-C4-C5 -63°; C2-C4-C5-O6 -56°; C4-C5-S7-C8 -179°; C5-S7-C8-C9 78°; S7-C8-C9-C10 63° | 2.56
- 3: C1-C2-C4-C5 -63°; C2-C4-C5-O6 -50°; C4-C5-S7-C8 180°; C5-S7-C8-C9 80°; S7-C8-C9-C10 -179° | 2.81
- 4: C1-C2-C4-C5 174°; C2-C4-C5-O6 91°; C4-C5-S7-C8 177°; C5-S7-C8-C9 80°; S7-C8-C9-C10 65° | 3.19

COc1ccc(COC(=O)/C=C/[SiH3])cc1:

- 1: C1-O2-C3-C4 180°; C5-C6-C7-O8 -83°; C6-C7-O8-C9 -84°; C7-O8-C9-O10 -3°; O8-C9-C11-C12 -178° | 0.00
- 2: C1-O2-C3-C4 1°; C5-C6-C7-O8 -89°; C6-C7-O8-C9 -87°; C7-O8-C9-O10 -2°; O8-C9-C11-C12 -179° | 0.13
- 3: C1-O2-C3-C4 179°; C5-C6-C7-O8 -84°; C6-C7-O8-C9 -85°; C7-O8-C9-O10 -4°; O8-C9-C11-C12 -5° | 0.58
- 4: C1-O2-C3-C4 -1°; C5-C6-C7-O8 90°; C6-C7-O8-C9 174°; C7-O8-C9-O10 0°; O8-C9-C11-C12 178° | 0.75
- 5: C1-O2-C3-C4 179°; C5-C6-C7-O8 66°; C6-C7-O8-C9 -176°; C7-O8-C9-O10 -2°; O8-C9-C11-C12 -178° | 0.78